# Calculated proton affinities (isolated molecules, 298.15 K, ±0.02 eV)

## CCC1CN1

ion formed	atom	proton affinity (eV)
CCC1C[NH2+]1	N	9.619

## NCc1cscc1C(=O)O

ion formed	atom	proton affinity (eV)
[NH3+]Cc1cscc1C(=O)O	N	9.957